Isomers of C9H13N3O2S, calculated (isolated molecules, 298.15 K, from a machine-learned potential, ±0.7 kcal/mol)

isomer: ΔH relative to the lowest isomer listed (kcal/mol)
O=S(=O)(NC1CCCC1)c1ccncn1: 13.7
O=S(=O)(Nc1ncccn1)C1CCCC1: 0.0
Oc1onnc1/N=C/[C@@H]1CCCSCC1: 53.1
C[S@@](=O)CNC(=O)[C@H](N)c1ccncc1: 10.0